Calculated positions (Å), relaxed positions (Å), forces (eV/Å, ±0.009) and work on the way back, half of force times distance (eV), distorted molecules. Atoms in the order of the SMILES, hydrogens last

FC(F)(F)c1ccc([C@H](Cl)CCl)cc1:

{"atoms": ["F", "C", "F", "F", "C", "C", "C", "C", "C", "Cl", "C", "Cl", "C", "C", "H", "H", "H", "H", "H", "H", "H"],
 "positions": [[2.623, 2.562, -1.68], [2.275, 1.359, -2.148], [1.827, 1.545, -3.398], [3.39, 0.627, -2.239], [1.241, 0.703, -1.283], [1.248, -0.674, -1.108], [0.26, -1.271, -0.333], [-0.729, -0.5, 0.265], [-1.751, -1.16, 1.145], [-3.418, -0.728, 0.63], [-1.56, -0.72, 2.549], [-0.081, -1.328, 3.264], [-0.732, 0.883, 0.077], [0.249, 1.484, -0.696], [2.021, -1.274, -1.565], [0.266, -2.342, -0.189], [-1.68, -2.241, 1.053], [-1.68, 0.312, 2.724], [-2.426, -1.233, 3.191], [-1.51, 1.486, 0.523], [0.247, 2.555, -0.84]],
 "relaxed_positions": [[2.623, 2.562, -1.68], [2.275, 1.359, -2.148], [1.827, 1.545, -3.398], [3.39, 0.627, -2.239], [1.241, 0.703, -1.283], [1.248, -0.674, -1.108], [0.26, -1.271, -0.333], [-0.729, -0.5, 0.265], [-1.751, -1.16, 1.145], [-3.418, -0.728, 0.63], [-1.639, -0.766, 2.608], [-0.081, -1.328, 3.264], [-0.732, 0.883, 0.077], [0.249, 1.484, -0.696], [2.021, -1.274, -1.565], [0.266, -2.342, -0.189], [-1.68, -2.241, 1.053], [-1.68, 0.312, 2.724], [-2.426, -1.233, 3.191], [-1.51, 1.486, 0.523], [0.247, 2.555, -0.84]],
 "forces": [[-0.001, 0.009, -0.002], [0.019, -0.017, -0.008], [-0.001, 0.003, 0.0], [-0.01, 0.007, -0.006], [0.001, -0.029, 0.001], [0.012, 0.021, 0.019], [0.034, 0.045, -0.039], [-0.006, -0.094, -0.411], [0.408, 0.234, -0.981], [0.091, 0.005, 0.115], [-3.127, -2.571, 2.678], [0.59, 0.031, -0.05], [0.037, -0.003, -0.025], [-0.037, -0.009, 0.038], [0.001, -0.001, -0.003], [-0.002, -0.015, 0.006], [0.002, 0.029, 0.115], [0.242, 1.225, -0.133], [1.74, 1.122, -1.308], [-0.001, 0.004, -0.006], [0.008, 0.005, -0.001]],
 "work": [[0.0], [0.0], [0.0], [0.0], [0.0], [0.0], [0.0], [0.0], [0.0], [0.0], [0.262], [0.0], [0.0], [0.0], [0.0], [0.0], [0.0], [0.0], [0.0], [0.0], [0.0]]}

Sum of the work: 0.262 eV. Energy above the relaxed shape: 0.283 eV

NC(=O)[C@H]1C=CCC[C@H]1O:

{"atoms": ["N", "C", "O", "C", "C", "C", "C", "C", "C", "O", "H", "H", "H", "H", "H", "H", "H", "H", "H", "H", "H"],
 "positions": [[-3.015, -0.339, -0.667], [-1.786, -0.786, -0.2], [-1.785, -2.045, 0.511], [-0.604, -0.262, -0.48], [-0.55, 1.147, 0.274], [0.763, 1.686, 0.732], [1.99, 0.937, 0.519], [1.987, -0.23, -0.406], [0.671, -1.095, -0.158], [0.722, -1.475, 1.081], [-3.93, -0.82, -0.483], [-2.988, 0.495, -1.057], [-0.623, -0.007, -1.617], [-1.428, 1.708, 0.5], [0.635, 2.658, 1.199], [2.197, 0.451, 1.593], [2.815, 1.703, 0.353], [1.903, 0.265, -1.492], [2.778, -0.978, -0.337], [0.615, -1.842, -0.888], [-0.065, -1.91, 1.216]],
 "relaxed_positions": [[-2.985, -0.31, -0.69], [-1.863, -0.879, -0.186], [-1.91, -1.915, 0.461], [-0.57, -0.139, -0.5], [-0.498, 1.176, 0.24], [0.642, 1.662, 0.734], [1.959, 0.959, 0.615], [1.915, -0.166, -0.414], [0.665, -1.007, -0.231], [0.693, -1.506, 1.089], [-3.872, -0.717, -0.46], [-2.955, 0.555, -1.194], [-0.597, 0.066, -1.578], [-1.419, 1.733, 0.371], [0.619, 2.603, 1.269], [2.224, 0.551, 1.593], [2.736, 1.678, 0.354], [1.916, 0.25, -1.425], [2.792, -0.804, -0.317], [0.663, -1.836, -0.947], [-0.154, -1.953, 1.216]],
 "forces": [[1.04, -4.987, 2.881], [-8.023, -10.741, 4.433], [-0.422, 6.182, -3.254], [5.583, 6.254, -2.352], [5.746, 0.619, 0.814], [-6.849, -2.002, -2.456], [2.871, 0.09, 3.768], [-2.74, 0.468, -3.277], [0.569, 3.914, -3.419], [2.923, -0.06, 3.271], [1.999, 0.69, -0.015], [-0.39, 4.532, -2.301], [0.308, -0.341, 1.581], [-0.559, 0.137, -0.013], [0.727, -0.184, 0.131], [-0.038, 1.19, -1.848], [-0.65, -1.252, 0.046], [0.41, -1.553, 1.893], [0.355, 0.713, 0.083], [0.316, -1.748, -1.007], [-3.177, -1.922, 1.04]],
 "work": [[-0.09], [0.839], [0.51], [0.503], [0.145], [0.436], [0.137], [0.127], [0.295], [-0.028], [0.093], [0.287], [0.022], [0.0], [0.004], [0.059], [0.041], [0.078], [0.065], [0.032], [0.183]]}

Sum of the work: 3.738 eV. Energy above the relaxed shape: 3.947 eV

OC(O)([SiH3])COc1ccccc1:

{"atoms": ["O", "C", "O", "Si", "C", "O", "C", "C", "C", "C", "C", "C", "H", "H", "H", "H", "H", "H", "H", "H", "H", "H", "H", "H"],
 "positions": [[2.646, -0.732, -1.202], [1.914, -1.628, -0.379], [2.25, -1.843, 0.938], [1.937, -3.156, -1.347], [0.53, -1.071, -0.48], [0.584, 0.337, 0.276], [-0.6, 1.107, 0.397], [-1.784, 0.699, 0.018], [-2.826, 1.567, 0.208], [-2.739, 2.879, 0.829], [-1.391, 3.031, 1.286], [-0.436, 2.302, 1.193], [2.474, 0.203, -0.85], [2.022, -1.15, 1.572], [0.865, -4.147, -0.654], [3.235, -3.726, -1.389], [1.382, -3.15, -2.832], [-0.346, -1.607, 0.127], [-0.109, -0.713, -1.465], [-2.047, -0.323, -0.707], [-3.8, 1.288, -0.158], [-3.4, 3.506, 1.008], [-1.295, 3.99, 1.959], [0.744, 2.489, 1.451]],
 "relaxed_positions": [[2.696, -0.747, -1.129], [1.799, -1.595, -0.446], [2.217, -1.849, 0.879], [1.854, -3.27, -1.352], [0.416, -0.965, -0.43], [0.571, 0.259, 0.276], [-0.536, 1.046, 0.444], [-1.799, 0.715, -0.035], [-2.86, 1.59, 0.193], [-2.671, 2.776, 0.886], [-1.399, 3.092, 1.361], [-0.334, 2.234, 1.143], [2.553, 0.151, -0.809], [2.028, -1.061, 1.402], [0.931, -4.202, -0.678], [3.232, -3.777, -1.31], [1.412, -3.066, -2.744], [-0.292, -1.616, 0.089], [0.073, -0.774, -1.449], [-1.97, -0.202, -0.577], [-3.842, 1.333, -0.18], [-3.499, 3.447, 1.057], [-1.236, 4.013, 1.904], [0.658, 2.466, 1.505]],
 "forces": [[1.084, 2.066, 1.408], [-1.77, 2.298, -0.926], [1.045, -0.414, 0.462], [-2.72, -3.373, -1.502], [-6.496, 3.085, 1.388], [-0.329, -0.903, -0.767], [5.134, -1.023, 1.747], [-2.928, -3.828, -3.673], [-3.236, 3.637, 0.73], [8.326, -9.84, -2.572], [-9.775, 11.428, 4.071], [12.166, -8.2, -2.617], [0.286, -1.835, -0.737], [-0.24, 0.24, -0.765], [1.366, 1.066, -0.613], [1.034, -0.4, 0.102], [0.613, 0.561, 1.495], [2.266, 0.529, -1.047], [2.642, -1.462, 1.686], [1.063, 3.054, 2.496], [-0.189, -0.222, -0.119], [-6.131, 5.313, 1.351], [0.149, -1.563, -1.41], [-3.357, -0.213, -0.185]],
 "work": [[0.063], [0.171], [-0.03], [0.309], [0.568], [0.037], [0.237], [0.089], [0.091], [0.717], [0.54], [0.965], [0.044], [0.075], [0.023], [0.013], [0.099], [0.079], [0.299], [0.388], [0.0], [0.18], [0.025], [0.142]]}

Sum of the work: 5.122 eV. Energy above the relaxed shape: 5.086 eV

COCCC(=O)SCC(N)=O:

{"atoms": ["C", "O", "C", "C", "C", "O", "S", "C", "C", "N", "O", "H", "H", "H", "H", "H", "H", "H", "H", "H", "H", "H"],
 "positions": [[-2.352, 2.296, -0.257], [-1.882, 0.976, -0.336], [-1.229, 0.817, -1.717], [-0.612, -0.459, -1.924], [0.552, -0.609, -0.673], [1.367, 0.176, -0.574], [0.459, -2.255, 0.046], [2.002, -2.022, 0.79], [1.757, -1.458, 2.334], [1.757, 0.012, 2.266], [1.637, -2.082, 3.284], [-1.651, 3.118, -0.158], [-2.721, 2.35, 0.713], [-3.197, 2.6, -1.124], [-0.577, 1.476, -1.759], [-1.985, 0.933, -2.461], [-1.406, -1.261, -1.557], [-0.077, -0.638, -2.669], [2.662, -1.495, 0.262], [2.216, -3.047, 1.104], [1.494, 0.31, 3.046], [1.637, 0.382, 1.522]],
 "relaxed_positions": [[-2.374, 2.302, -0.226], [-1.856, 1.009, -0.441], [-1.249, 0.895, -1.706], [-0.653, -0.491, -1.799], [0.478, -0.657, -0.809], [1.316, 0.199, -0.62], [0.473, -2.219, 0.001], [2.011, -2.102, 0.942], [1.798, -1.465, 2.305], [1.743, -0.112, 2.288], [1.706, -2.137, 3.313], [-1.58, 3.053, -0.265], [-2.829, 2.309, 0.759], [-3.132, 2.552, -0.974], [-0.462, 1.648, -1.821], [-1.989, 1.042, -2.501], [-1.42, -1.246, -1.628], [-0.234, -0.649, -2.794], [2.722, -1.541, 0.338], [2.355, -3.12, 1.092], [1.485, 0.352, 3.139], [1.691, 0.376, 1.409]],
 "forces": [[-1.885, 0.682, -2.046], [1.472, -0.253, -3.015], [-6.49, -3.798, 1.909], [-4.016, -2.496, 11.465], [-6.763, -4.344, -4.033], [4.518, 4.101, 1.292], [-0.669, 1.387, -0.953], [-2.424, -3.436, 6.525], [1.262, 5.957, -7.287], [4.547, -12.489, 4.979], [-0.543, -2.845, 4.02], [1.04, -0.143, -1.064], [-1.778, -0.051, 1.563], [2.151, -0.923, 2.331], [5.801, 6.614, -0.54], [-0.812, 0.603, -0.392], [1.667, 1.12, -1.554], [3.896, -1.441, -6.85], [2.656, 1.792, -2.007], [1.099, 0.023, -0.631], [-2.803, 4.008, 7.791], [-1.925, 5.93, -11.503]],
 "work": [[-0.009], [0.173], [-0.073], [0.839], [0.629], [-0.098], [0.042], [0.622], [0.111], [0.797], [0.118], [0.098], [0.133], [0.267], [0.919], [0.042], [0.052], [0.13], [-0.038], [0.079], [0.459], [0.58]]}

Sum of the work: 5.874 eV. Energy above the relaxed shape: 5.714 eV

COC/C=N\C(=O)CCC(=O)O:

{"atoms": ["C", "O", "C", "C", "N", "C", "O", "C", "C", "C", "O", "O", "H", "H", "H", "H", "H", "H", "H", "H", "H", "H", "H"],
 "positions": [[-0.185, 2.324, 2.849], [-0.916, 2.383, 1.52], [-0.316, 1.656, 0.611], [-0.934, 1.98, -0.735], [-0.898, 1.102, -1.677], [-0.007, -0.037, -1.835], [1.229, 0.045, -1.781], [-0.762, -1.283, -1.67], [0.278, -2.425, -1.491], [0.902, -2.354, -0.242], [0.577, -1.76, 0.822], [2.032, -3.114, -0.146], [0.842, 2.625, 2.823], [-0.044, 1.387, 3.14], [-0.733, 2.849, 3.652], [-0.075, 0.69, 0.834], [0.92, 2.087, 0.572], [-1.55, 2.821, -0.637], [-1.242, -1.369, -2.643], [-1.365, -1.237, -0.798], [1.084, -2.398, -2.332], [-0.219, -3.28, -1.629], [2.509, -3.118, 0.782]],
 "relaxed_positions": [[-0.209, 2.28, 2.865], [-0.886, 2.403, 1.632], [-0.198, 1.731, 0.604], [-0.992, 1.917, -0.654], [-0.938, 1.181, -1.688], [-0.06, 0.088, -1.717], [1.136, 0.211, -1.851], [-0.758, -1.252, -1.684], [0.231, -2.386, -1.521], [0.917, -2.332, -0.185], [0.564, -1.666, 0.756], [1.98, -3.152, -0.134], [0.789, 2.726, 2.809], [-0.11, 1.231, 3.155], [-0.798, 2.808, 3.608], [-0.077, 0.666, 0.832], [0.806, 2.153, 0.462], [-1.664, 2.772, -0.664], [-1.319, -1.354, -2.615], [-1.488, -1.241, -0.875], [0.993, -2.365, -2.296], [-0.273, -3.352, -1.587], [2.351, -3.068, 0.752]],
 "forces": [[-1.846, 3.135, -1.744], [-0.771, 1.774, 5.399], [5.431, 3.282, -2.96], [1.598, -4.557, 1.048], [0.814, 0.958, -1.589], [1.115, 3.112, 3.909], [-2.195, 0.187, -1.095], [2.09, -1.368, -1.839], [0.665, 3.598, -4.175], [2.809, 0.625, 7.81], [-0.281, -0.902, -3.377], [1.258, -0.523, 0.916], [0.508, 1.233, -0.855], [-0.29, -4.513, 0.984], [0.065, -0.027, -0.986], [-0.257, -3.046, 0.4], [-2.605, -0.874, -0.461], [-1.051, 1.229, -0.89], [-0.851, -0.594, 0.376], [-0.979, 0.221, 0.367], [-1.377, 0.087, 1.555], [-1.697, -3.632, -0.178], [-2.158, 0.591, -2.615]],
 "work": [[-0.061], [0.309], [0.454], [0.14], [0.03], [0.396], [0.156], [-0.004], [0.117], [0.251], [0.071], [-0.017], [0.055], [0.369], [0.02], [0.036], [0.145], [0.042], [0.034], [0.046], [0.092], [0.173], [0.224]]}

Sum of the work: 3.076 eV. Energy above the relaxed shape: 3.161 eV